# Bond lengths and angles, calculated (gas phase, atoms numbered as in the SMILES, hydrogens last)

## C=C[C@@H](S/C=C/B(O)O)C(=O)OC

{"bond": "C1=C2", "length_angstrom": 1.331}
{"bond": "C2-C3", "length_angstrom": 1.496}
{"bond": "C3-S4", "length_angstrom": 1.830}
{"bond": "S4-C5", "length_angstrom": 1.748}
{"bond": "C5=C6", "length_angstrom": 1.341}
{"bond": "C6-B7", "length_angstrom": 1.554}
{"bond": "B7-O8", "length_angstrom": 1.362}
{"bond": "B7-O9", "length_angstrom": 1.368}
{"bond": "C3-C10", "length_angstrom": 1.513}
{"bond": "C10=O11", "length_angstrom": 1.207}
{"bond": "C10-O12", "length_angstrom": 1.333}
{"bond": "O12-C13", "length_angstrom": 1.434}

{"angle": "C1-C2-C3", "value_degrees": 122.5}
{"angle": "C2-C3-S4", "value_degrees": 107.8}
{"angle": "C2-C3-C10", "value_degrees": 114.2}
{"angle": "S4-C3-C10", "value_degrees": 108.3}
{"angle": "C3-S4-C5", "value_degrees": 100.6}
{"angle": "S4-C5-C6", "value_degrees": 123.8}
{"angle": "C5-C6-B7", "value_degrees": 122.6}
{"angle": "C6-B7-O8", "value_degrees": 117.8}
{"angle": "C6-B7-O9", "value_degrees": 124.4}
{"angle": "O8-B7-O9", "value_degrees": 117.7}
{"angle": "C3-C10-O11", "value_degrees": 123.2}
{"angle": "C3-C10-O12", "value_degrees": 112.6}
{"angle": "O11-C10-O12", "value_degrees": 124.1}
{"angle": "C10-O12-C13", "value_degrees": 114.5}

## N#C[C@@H](Br)CC=O

{"bond": "N1#C2", "length_angstrom": 1.156}
{"bond": "C2-C3", "length_angstrom": 1.456}
{"bond": "C3-Br4", "length_angstrom": 1.949}
{"bond": "C3-C5", "length_angstrom": 1.519}
{"bond": "C5-C6", "length_angstrom": 1.509}
{"bond": "C6=O7", "length_angstrom": 1.205}

{"angle": "N1-C2-C3", "value_degrees": 177.8}
{"angle": "C2-C3-Br4", "value_degrees": 108.8}
{"angle": "C2-C3-C5", "value_degrees": 111.8}
{"angle": "Br4-C3-C5", "value_degrees": 110.3}
{"angle": "C3-C5-C6", "value_degrees": 112.0}
{"angle": "C5-C6-O7", "value_degrees": 123.4}

## N#Cc1ccc(-c2ccc(C3CC3)cc2)cc1

{"bond": "N1#C2", "length_angstrom": 1.158}
{"bond": "C2-C3", "length_angstrom": 1.434}
{"bond": "C3:C4", "length_angstrom": 1.396}
{"bond": "C4:C5", "length_angstrom": 1.386}
{"bond": "C5:C6", "length_angstrom": 1.399}
{"bond": "C6-C7", "length_angstrom": 1.477}
{"bond": "C7:C8", "length_angstrom": 1.398}
{"bond": "C8:C9", "length_angstrom": 1.387}
{"bond": "C9:C10", "length_angstrom": 1.397}
{"bond": "C10-C11", "length_angstrom": 1.482}
{"bond": "C11-C12", "length_angstrom": 1.509}
{"bond": "C12-C13", "length_angstrom": 1.496}
{"bond": "C10:C14", "length_angstrom": 1.395}
{"bond": "C14:C15", "length_angstrom": 1.389}
{"bond": "C6:C16", "length_angstrom": 1.399}
{"bond": "C16:C17", "length_angstrom": 1.386}
{"bond": "C17:C3", "length_angstrom": 1.396}
{"bond": "C15:C7", "length_angstrom": 1.396}
{"bond": "C13-C11", "length_angstrom": 1.509}

{"angle": "N1-C2-C3", "value_degrees": 179.8}
{"angle": "C2-C3-C4", "value_degrees": 120.1}
{"angle": "C2-C3-C17", "value_degrees": 120.0}
{"angle": "C4-C3-C17", "value_degrees": 119.9}
{"angle": "C3-C4-C5", "value_degrees": 119.8}
{"angle": "C4-C5-C6", "value_degrees": 121.0}
{"angle": "C5-C6-C7", "value_degrees": 120.9}
{"angle": "C5-C6-C16", "value_degrees": 118.5}
{"angle": "C7-C6-C16", "value_degrees": 120.6}
{"angle": "C6-C7-C8", "value_degrees": 121.0}
{"angle": "C6-C7-C15", "value_degrees": 120.9}
{"angle": "C8-C7-C15", "value_degrees": 118.1}
{"angle": "C7-C8-C9", "value_degrees": 121.0}
{"angle": "C8-C9-C10", "value_degrees": 121.0}

## CSCC#CCC=O

{"bond": "C1-S2", "length_angstrom": 1.798}
{"bond": "S2-C3", "length_angstrom": 1.814}
{"bond": "C3-C4", "length_angstrom": 1.457}
{"bond": "C4#C5", "length_angstrom": 1.207}
{"bond": "C5-C6", "length_angstrom": 1.459}
{"bond": "C6-C7", "length_angstrom": 1.516}
{"bond": "C7=O8", "length_angstrom": 1.204}

{"angle": "C1-S2-C3", "value_degrees": 98.9}
{"angle": "S2-C3-C4", "value_degrees": 113.0}
{"angle": "C3-C4-C5", "value_degrees": 178.6}
{"angle": "C4-C5-C6", "value_degrees": 177.3}
{"angle": "C5-C6-C7", "value_degrees": 111.0}
{"angle": "C6-C7-O8", "value_degrees": 123.3}

## N[C@@H]1CCN(N)C(=O)C1

{"bond": "N1-C2", "length_angstrom": 1.462}
{"bond": "C2-C3", "length_angstrom": 1.521}
{"bond": "C3-C4", "length_angstrom": 1.516}
{"bond": "C4-N5", "length_angstrom": 1.456}
{"bond": "N5-N6", "length_angstrom": 1.413}
{"bond": "N5-C7", "length_angstrom": 1.365}
{"bond": "C7=O8", "length_angstrom": 1.221}
{"bond": "C7-C9", "length_angstrom": 1.514}
{"bond": "C9-C2", "length_angstrom": 1.518}

{"angle": "N1-C2-C3", "value_degrees": 109.3}
{"angle": "N1-C2-C9", "value_degrees": 108.5}
{"angle": "C3-C2-C9", "value_degrees": 108.4}
{"angle": "C2-C3-C4", "value_degrees": 111.0}
{"angle": "C3-C4-N5", "value_degrees": 111.5}
{"angle": "C4-N5-N6", "value_degrees": 113.0}
{"angle": "C4-N5-C7", "value_degrees": 124.2}
{"angle": "N6-N5-C7", "value_degrees": 117.2}
{"angle": "N5-C7-O8", "value_degrees": 121.5}
{"angle": "N5-C7-C9", "value_degrees": 116.9}
{"angle": "O8-C7-C9", "value_degrees": 121.5}
{"angle": "C7-C9-C2", "value_degrees": 114.0}

## CC(=O)C/C=C/C=C/C=C\[N+](=O)[O-]

{"bond": "C1-C2", "length_angstrom": 1.506}
{"bond": "C2=O3", "length_angstrom": 1.209}
{"bond": "C2-C4", "length_angstrom": 1.521}
{"bond": "C4-C5", "length_angstrom": 1.490}
{"bond": "C5=C6", "length_angstrom": 1.341}
{"bond": "C6-C7", "length_angstrom": 1.445}
{"bond": "C7=C8", "length_angstrom": 1.350}
{"bond": "C8-C9", "length_angstrom": 1.441}
{"bond": "C9=C10", "length_angstrom": 1.343}
{"bond": "C10-N11", "length_angstrom": 1.445}
{"bond": "N11=O12", "length_angstrom": 1.227}
{"bond": "N11-O13", "length_angstrom": 1.225}

{"angle": "C1-C2-O3", "value_degrees": 122.3}
{"angle": "C1-C2-C4", "value_degrees": 115.8}
{"angle": "O3-C2-C4", "value_degrees": 121.8}
{"angle": "C2-C4-C5", "value_degrees": 113.3}
{"angle": "C4-C5-C6", "value_degrees": 123.9}
{"angle": "C5-C6-C7", "value_degrees": 122.8}
{"angle": "C6-C7-C8", "value_degrees": 123.6}
{"angle": "C7-C8-C9", "value_degrees": 120.3}
{"angle": "C8-C9-C10", "value_degrees": 130.7}
{"angle": "C9-C10-N11", "value_degrees": 125.4}
{"angle": "C10-N11-O12", "value_degrees": 115.6}
{"angle": "C10-N11-O13", "value_degrees": 120.0}
{"angle": "O12-N11-O13", "value_degrees": 124.5}